Acidities (computed, isolated molecules, 298.15 K, machine-learned potential, ±2 kJ/mol)

**CN(CO)C(=O)CCl**

ion formed          atom  deprotonation enthalpy (kJ/mol)
CN(C[O-])C(=O)CCl   O     1484.7
CN(CO)C(=O)[CH-]Cl  C     1495.5

**CN(CO)C(=O)CN**

ion formed         atom  deprotonation enthalpy (kJ/mol)
CN(C[O-])C(=O)CN   O     1499.4
CN(CO)C(=O)[CH-]N  C     1530.8

**CN(CO)C(=O)CO**

ion formed         atom  deprotonation enthalpy (kJ/mol)
CN(C[O-])C(=O)CO   O     1463.9
CN(CO)C(=O)C[O-]   O     1469.2
CN(CO)C(=O)[CH-]O  C     1529.5

**CN(CO)C(=O)CS**

ion formed         atom  deprotonation enthalpy (kJ/mol)
CN(CO)C(=O)C[S-]   S     1398.8
CN(CO)C(=O)[CH-]S  C     1496.6

**CN(CO)C(=O)Cc1ccc(C(F)(F)F)cc1**

ion formed                          atom  deprotonation enthalpy (kJ/mol)
CN(CO)C(=O)[CH-]c1ccc(C(F)(F)F)cc1  C     1427.7
CN(C[O-])C(=O)Cc1ccc(C(F)(F)F)cc1   O     1465.2

**CN(CS(C)(=O)=O)C(=O)CC(=O)O**

ion formed                        atom  deprotonation enthalpy (kJ/mol)
CN(CS(C)(=O)=O)C(=O)CC(=O)[O-]    O     1356.9
CN(CS(C)(=O)=O)C(=O)[CH-]C(=O)O   C     1366.0
CN([CH-]S(C)(=O)=O)C(=O)CC(=O)O   C     1454.6
[CH2-]S(=O)(=O)CN(C)C(=O)CC(=O)O  C     1472.8

**CN(CS(C)(=O)=O)C(=O)CC(C)(C)C**

ion formed                          atom  deprotonation enthalpy (kJ/mol)
CN(CS(C)(=O)=O)C(=O)[CH-]C(C)(C)C   C     1488.9
CN([CH-]S(C)(=O)=O)C(=O)CC(C)(C)C   C     1489.8
[CH2-]S(=O)(=O)CN(C)C(=O)CC(C)(C)C  C     1497.7

**CN(CS(C)(=O)=O)C(=O)CC1CC1**

ion formed                       atom  deprotonation enthalpy (kJ/mol)
CN([CH-]S(C)(=O)=O)C(=O)CC1CC1   C     1491.1
CN(CS(C)(=O)=O)C(=O)[CH-]C1CC1   C     1495.0
[CH2-]S(=O)(=O)CN(C)C(=O)CC1CC1  C     1522.8

**CN(CS(C)(=O)=O)C(=O)CCO**

ion formed                    atom  deprotonation enthalpy (kJ/mol)
CN(CS(C)(=O)=O)C(=O)[CH-]CO   C     1471.8
CN([CH-]S(C)(=O)=O)C(=O)CCO   C     1475.5
[CH2-]S(=O)(=O)CN(C)C(=O)CCO  C     1482.7
CN(CS(C)(=O)=O)C(=O)CC[O-]    O     1493.2

**CN(CS(C)(=O)=O)C(=O)CCc1ccccc1**

ion formed                           atom  deprotonation enthalpy (kJ/mol)
CN(CS(C)(=O)=O)C(=O)[CH-]Cc1ccccc1   C     1485.6
CN([CH-]S(C)(=O)=O)C(=O)CCc1ccccc1   C     1492.8
[CH2-]S(=O)(=O)CN(C)C(=O)CCc1ccccc1  C     1497.1

**CN(CS(C)(=O)=O)C(=O)CCl**

ion formed                    atom  deprotonation enthalpy (kJ/mol)
CN([CH-]S(C)(=O)=O)C(=O)CCl   C     1466.0
CN(CS(C)(=O)=O)C(=O)[CH-]Cl   C     1466.5
[CH2-]S(=O)(=O)CN(C)C(=O)CCl  C     1480.9

**CN(CS(C)(=O)=O)C(=O)CN**

ion formed                   atom  deprotonation enthalpy (kJ/mol)
CN([CH-]S(C)(=O)=O)C(=O)CN   C     1482.7
[CH2-]S(=O)(=O)CN(C)C(=O)CN  C     1493.1
CN(CS(C)(=O)=O)C(=O)[CH-]N   C     1498.2
CN(CS(C)(=O)=O)C(=O)C[NH-]   N     1553.0